Calculated bond lengths and angles (gas phase, atoms numbered as in the SMILES, hydrogens last):

**COCc1cccnc1C1CC1**

bond: length (Å)
- C1-O2: 1.411
- O2-C3: 1.415
- C3-C4: 1.507
- C4:C5: 1.388
- C5:C6: 1.389
- C6:C7: 1.386
- C7:N8: 1.334
- N8:C9: 1.338
- C9-C10: 1.481
- C10-C11: 1.510
- C11-C12: 1.492
- C9:C4: 1.406
- C12-C10: 1.512
- C1-H13: 1.095
- C1-H14: 1.093
- C1-H15: 1.086
- C3-H16: 1.097
- C3-H17: 1.089
- C5-H18: 1.083
- C6-H19: 1.080
- C7-H20: 1.083
- C10-H21: 1.078
- C11-H22: 1.079
- C11-H23: 1.079
- C12-H24: 1.079
- C12-H25: 1.079

angle: value (degrees)
- C1-O2-C3: 112.4
- O2-C3-C4: 114.0
- C3-C4-C5: 120.3
- C3-C4-C9: 121.8
- C5-C4-C9: 117.9
- C4-C5-C6: 120.0
- C5-C6-C7: 117.7
- C6-C7-N8: 123.6
- C7-N8-C9: 118.6
- N8-C9-C10: 116.4
- N8-C9-C4: 122.2
- C10-C9-C4: 121.4
- C9-C10-C11: 118.6
- C9-C10-C12: 118.4

**C#Cc1ccc(/C=N\O)c([C@](O)(c2nc[nH]n2)C(F)F)c1**

bond: length (Å)
- C1#C2: 1.207
- C2-C3: 1.430
- C3:C4: 1.393
- C4:C5: 1.385
- C5:C6: 1.394
- C6-C7: 1.478
- C7=N8: 1.280
- N8-O9: 1.403
- C6:C10: 1.408
- C10-C11: 1.524
- C11-O12: 1.409
- C11-C13: 1.511
- C13:N14: 1.359
- N14:C15: 1.317
- C15:N16: 1.341
- N16:N17: 1.350
- C11-C18: 1.537
- C18-F19: 1.358
- C18-F20: 1.350
- C10:C21: 1.389
- C21:C3: 1.399
- N17:C13: 1.318
- C1-H22: 1.061
- C4-H23: 1.080
- C5-H24: 1.079
- C7-H25: 1.081
- O9-H26: 0.959
- O12-H27: 0.966
- C15-H28: 1.075
- N16-H29: 1.004
- C18-H30: 1.090
- C21-H31: 1.078

angle: value (degrees)
- C1-C2-C3: 179.9
- C2-C3-C4: 120.7
- C2-C3-C21: 119.9
- C4-C3-C21: 119.4
- C3-C4-C5: 119.8
- C4-C5-C6: 121.1
- C5-C6-C7: 119.6
- C5-C6-C10: 119.5
- C7-C6-C10: 120.9
- C6-C7-N8: 128.3
- C7-N8-O9: 112.8
- C6-C10-C11: 119.3
- C6-C10-C21: 119.0
- C11-C10-C21: 121.7

**CC(=O)N[C@H]1CCC[C@H](C(N)=O)O1**

bond: length (Å)
- C1-C2: 1.505
- C2=O3: 1.220
- C2-N4: 1.366
- N4-C5: 1.429
- C5-C6: 1.512
- C6-C7: 1.526
- C7-C8: 1.524
- C8-C9: 1.521
- C9-C10: 1.535
- C10-N11: 1.348
- C10=O12: 1.220
- C9-O13: 1.423
- O13-C5: 1.425
- C1-H14: 1.085
- C1-H15: 1.089
- C1-H16: 1.088
- N4-H17: 1.005
- C5-H18: 1.093
- C6-H19: 1.090
- C6-H20: 1.094
- C7-H21: 1.093
- C7-H22: 1.089
- C8-H23: 1.091
- C8-H24: 1.088
- C9-H25: 1.091
- N11-H26: 1.004
- N11-H27: 1.010

angle: value (degrees)
- C1-C2-O3: 122.3
- C1-C2-N4: 115.7
- O3-C2-N4: 122.0
- C2-N4-C5: 119.6
- N4-C5-C6: 112.7
- N4-C5-O13: 106.8
- C6-C5-O13: 111.0
- C5-C6-C7: 108.5
- C6-C7-C8: 110.3
- C7-C8-C9: 111.1
- C8-C9-C10: 112.4
- C8-C9-O13: 111.7
- C10-C9-O13: 112.5
- C9-C10-N11: 115.3

**CC(=O)N[C@H]1CCC[C@@H](C(N)=O)O1**

bond: length (Å)
- C1-C2: 1.508
- C2=O3: 1.214
- C2-N4: 1.371
- N4-C5: 1.425
- C5-C6: 1.517
- C6-C7: 1.526
- C7-C8: 1.523
- C8-C9: 1.519
- C9-C10: 1.520
- C10-N11: 1.348
- C10=O12: 1.217
- C9-O13: 1.422
- O13-C5: 1.427
- C1-H14: 1.089
- C1-H15: 1.086
- C1-H16: 1.088
- N4-H17: 1.005
- C5-H18: 1.094
- C6-H19: 1.094
- C6-H20: 1.090
- C7-H21: 1.094
- C7-H22: 1.089
- C8-H23: 1.088
- C8-H24: 1.093
- C9-H25: 1.099
- N11-H26: 1.003
- N11-H27: 1.003

angle: value (degrees)
- C1-C2-O3: 122.5
- C1-C2-N4: 115.2
- O3-C2-N4: 122.4
- C2-N4-C5: 121.5
- N4-C5-C6: 111.6
- N4-C5-O13: 108.0
- C6-C5-O13: 110.1
- C5-C6-C7: 110.3
- C6-C7-C8: 110.5
- C7-C8-C9: 109.3
- C8-C9-C10: 111.6
- C8-C9-O13: 110.8
- C10-C9-O13: 109.4
- C9-C10-N11: 115.3

**CC(=O)[C@H]1C[C@H](/C=C/[N+](=O)[O-])[C@@H](B(O)O)c2ncnnc21**

bond: length (Å)
- C1-C2: 1.503
- C2=O3: 1.209
- C2-C4: 1.539
- C4-C5: 1.522
- C5-C6: 1.525
- C6-C7: 1.498
- C7=C8: 1.327
- C8-N9: 1.458
- N9=O10: 1.221
- N9-O11: 1.226
- C6-C12: 1.547
- C12-B13: 1.605
- B13-O14: 1.359
- B13-O15: 1.352
- C12-C16: 1.503
- C16:N17: 1.330
- N17:C18: 1.336
- C18:N19: 1.326
- N19:N20: 1.331
- N20:C21: 1.329
- C21-C4: 1.501
- C21:C16: 1.407
- C1-H22: 1.085
- C1-H23: 1.092
- C1-H24: 1.088
- C4-H25: 1.094
- C5-H26: 1.093
- C5-H27: 1.089
- C6-H28: 1.093
- C7-H29: 1.082
- C8-H30: 1.076
- C12-H31: 1.100
- O14-H32: 0.960
- O15-H33: 0.968
- C18-H34: 1.080

angle: value (degrees)
- C1-C2-O3: 122.3
- C1-C2-C4: 117.5
- O3-C2-C4: 120.2
- C2-C4-C5: 111.9
- C2-C4-C21: 112.9
- C5-C4-C21: 110.3
- C4-C5-C6: 111.0
- C5-C6-C7: 113.3
- C5-C6-C12: 112.2
- C7-C6-C12: 108.7
- C6-C7-C8: 124.6
- C7-C8-N9: 120.3
- C8-N9-O10: 119.4
- C8-N9-O11: 115.5

**NN[C@H]1Cc2[nH]nnc2C[C@H](S(N)(=O)=O)C1**

bond: length (Å)
- N1-N2: 1.428
- N2-C3: 1.459
- C3-C4: 1.528
- C4-C5: 1.490
- C5:N6: 1.352
- N6:N7: 1.342
- N7:N8: 1.300
- N8:C9: 1.365
- C9-C10: 1.491
- C10-C11: 1.535
- C11-S12: 1.785
- S12-N13: 1.643
- S12=O14: 1.434
- S12=O15: 1.429
- C11-C16: 1.538
- C16-C3: 1.532
- C9:C5: 1.375
- N1-H17: 1.010
- N1-H18: 1.017
- N2-H19: 1.012
- C3-H20: 1.098
- C4-H21: 1.093
- C4-H22: 1.094
- N6-H23: 1.005
- C10-H24: 1.087
- C10-H25: 1.091
- C11-H26: 1.091
- N13-H27: 1.009
- N13-H28: 1.010
- C16-H29: 1.091
- C16-H30: 1.089

angle: value (degrees)
- N1-N2-C3: 113.6
- N2-C3-C4: 107.5
- N2-C3-C16: 109.7
- C4-C3-C16: 111.1
- C3-C4-C5: 111.5
- C4-C5-N6: 124.7
- C4-C5-C9: 132.0
- N6-C5-C9: 103.2
- C5-N6-N7: 112.0
- N6-N7-N8: 106.8
- N7-N8-C9: 109.3
- N8-C9-C10: 122.1
- N8-C9-C5: 108.7
- C10-C9-C5: 129.3